Heats of reaction, computed (gas phase, 298.15 K, ±0.03 eV)

| reaction | ΔH (eV) |
| --- | --- |
| COC(=O)CC(Cl)N(C)C → COC(=O)C=CN(C)C + Cl | 0.432 |
| CN(C)C=CC(=O)OCCl + Cl → COC(=O)C=CN(C)C + ClCl | 1.274 |
| CN(C)C=CC(=O)O + CO → COC(=O)C=CN(C)C + O | -0.189 |
| COC(=O)C(O)CN(C)C → COC(=O)C=CN(C)C + O | -0.017 |